Distorted molecules, calculated positions (Å) and forces (eV/Å, ±0.009). Atoms in the order of the SMILES, hydrogens last

# C=CC[C@@H](O)[C@@H](O)CC1CC1

Energy above the relaxed shape: 1.170 eV

Positions:
C1 3.634 1.864 -2.110
C2 2.328 1.647 -2.045
C3 1.639 0.655 -1.171
C4 0.656 1.253 -0.268
O5 -0.527 1.788 -1.070
C6 0.040 0.385 0.838
O7 -0.810 1.154 1.549
C8 -0.624 -0.898 0.227
C9 -1.249 -1.799 1.319
C10 -2.325 -2.669 0.872
C11 -2.715 -1.435 1.654
H12 4.086 2.528 -2.806
H13 4.309 1.223 -1.495
H14 1.658 2.201 -2.696
H15 1.037 -0.074 -1.868
H16 2.378 0.118 -0.612
H17 1.129 2.129 0.352
H18 -1.110 2.131 -0.401
H19 0.807 -0.004 1.487
H20 -1.441 0.528 2.100
H21 -1.397 -0.615 -0.483
H22 0.131 -1.451 -0.241
H23 -0.591 -1.983 2.100
H24 -2.408 -3.637 1.404
H25 -2.663 -2.739 -0.142
H26 -3.213 -0.677 1.103
H27 -2.978 -1.600 2.761

Forces:
C1 0.717 -1.568 1.036
C2 -0.741 0.385 -0.520
C3 -0.781 -1.390 -2.263
C4 -2.231 3.016 1.960
O5 2.478 -0.872 0.518
C6 0.799 -2.784 -2.264
O7 -3.557 -0.286 2.770
C8 -0.931 0.899 1.892
C9 -0.706 3.161 -2.683
C10 -0.874 -2.041 1.473
C11 0.692 -1.540 2.448
H12 0.172 0.516 -0.316
H13 -0.476 0.761 -0.498
H14 0.081 0.110 0.071
H15 1.250 1.053 1.236
H16 0.327 -0.567 0.383
H17 -0.741 -1.125 -1.402
H18 -0.336 0.197 0.415
H19 0.905 -0.038 0.283
H20 1.930 1.856 -1.770
H21 0.057 0.002 -0.164
H22 1.121 -0.771 -0.977
H23 0.759 -0.915 1.345
H24 -0.134 0.704 -0.390
H25 0.345 0.211 -0.436
H26 -0.193 0.627 -0.120
H27 0.069 0.402 -2.023

# C=CO[C@@H](/C=C/N)c1ccco1

Energy above the relaxed shape: 1.738 eV

Positions:
C1 -0.428 -2.580 -1.346
C2 -1.214 -2.308 -0.304
O3 -1.347 -1.137 0.368
C4 -0.585 -0.031 -0.120
C5 -1.137 1.210 0.495
C6 -1.709 2.166 -0.244
N7 -2.308 3.320 0.241
C8 0.862 -0.226 0.209
C9 1.511 -0.754 1.274
C10 2.745 -0.550 0.875
C11 2.996 -0.008 -0.210
O12 1.753 0.235 -0.712
H13 0.260 -1.873 -1.781
H14 -0.469 -3.572 -1.766
H15 -1.871 -3.053 0.122
H16 -0.685 0.027 -1.208
H17 -1.049 1.307 1.570
H18 -1.781 2.044 -1.318
H19 -2.055 3.563 1.185
H20 -2.259 4.112 -0.375
H21 1.050 -1.204 2.135
H22 3.736 -0.923 1.613
H23 3.819 0.300 -0.828

Forces:
C1 0.013 -0.004 -0.003
C2 -0.020 -0.016 0.002
O3 0.026 -0.002 0.032
C4 -0.015 0.082 -0.141
C5 0.016 -0.035 -0.004
C6 0.000 0.005 -0.027
N7 0.007 -0.030 0.035
C8 -1.135 0.393 -0.782
C9 -5.057 -0.025 0.012
C10 10.467 -5.172 10.359
C11 -0.104 3.146 -6.287
O12 -1.657 0.649 -1.328
H13 0.003 0.013 -0.005
H14 -0.006 -0.003 0.004
H15 0.003 -0.001 0.001
H16 -0.024 0.003 0.000
H17 -0.006 0.009 0.013
H18 -0.002 0.003 0.023
H19 -0.005 0.002 -0.010
H20 0.000 0.028 -0.024
H21 0.320 0.003 -0.008
H22 -2.882 1.096 -2.158
H23 0.059 -0.144 0.295